## Isomers, computed (gas phase, 298.15 K, ±0.2 kcal/mol)

### C7H11FOS

isomer	enthalpy above the lowest of these (kcal/mol)
C=C[C@H](F)S/C=C\COC	0.4
C=C[C@H](F)S/C=C/COC	0.0

### C7H16N2O4S

isomer	enthalpy above the lowest of these (kcal/mol)
NS(=O)(=O)[C@H]1C[C@H](CO)N[C@H]1CCO	2.1
NS(=O)(=O)[C@H]1C[C@@H](CO)N[C@H]1CCO	1.1
NS(=O)(=O)[C@H]1C[C@@H](CO)N[C@@H]1CCO	0.4
NS(=O)(=O)[C@H]1C[C@H](CO)N[C@@H]1CCO	0.0